Isomers, calculated (isolated molecules, 298.15 K, ±0.01 eV)

C5H7FN2S

isomer: enthalpy above the lowest of these (eV)
- CC(C)c1nsnc1F: 0.000
- CN(C)c1csc(F)n1: 0.523
- CC#CNC(=S)NCF: 1.537

C9H14O3

- CC(C)/C=C/[C@H](C=O)CC(=O)O: 0.000
- CC(C)/C=C\[C@H](C=O)CC(=O)O: 0.034

C11H18O2

- CC(=O)C/C=C/[C@H](C=O)C(C)(C)C: 0.000
- CC(=O)C/C=C\[C@H](C=O)C(C)(C)C: 0.022